Reaction enthalpies from bond strengths (calculated, isolated molecules, 298.15 K, bond dissociation enthalpies in kJ/mol, from a machine-learned potential, ±3 kJ/mol)

CN(C)CC(=O)c1cccc(C(=O)O)c1 + chlorine, ClCl → O=C(O)Cl + CN(C)CC(=O)c1cccc(Cl)c1
Broken: C-C in CN(C)CC(=O)c1cccc(C(=O)O)c1 447.1, Cl-Cl in chlorine, ClCl 242.0
Formed: C-Cl in O=C(O)Cl 352.0, C-Cl in CN(C)CC(=O)c1cccc(Cl)c1 404.5
ΔH = 689.1 - 756.5 = -67.4 kJ/mol

CN(C)CC(=O)c1cccc(C(C)(C)C)c1 + hydrogen fluoride, F → CN(C)CF + CC(C)(C)c1cccc(C=O)c1
Broken: C-C in CN(C)CC(=O)c1cccc(C(C)(C)C)c1 313.2, F-H in hydrogen fluoride, F 570.3
Formed: C-F in CN(C)CF 464.9, C-H in CC(C)(C)c1cccc(C=O)c1 380.8
ΔH = 883.5 - 845.7 = 37.8 kJ/mol

CN(C)CC(=O)c1cccc(C(F)(F)F)c1 + hydrogen bromide, Br → CN(C)CC(=O)c1cccc(Br)c1 + fluoroform, FC(F)F
Broken: C-C in CN(C)CC(=O)c1cccc(C(F)(F)F)c1 461.7, Br-H in hydrogen bromide, Br 364.7
Formed: C-Br in CN(C)CC(=O)c1cccc(Br)c1 342.6, C-H in fluoroform, FC(F)F 446.1
ΔH = 826.4 - 788.7 = 37.7 kJ/mol